Tautomers, computed (gas phase, 298.15 K, machine-learned potential, ±1.7 kJ/mol):

tautomer A	tautomer B	ΔH (A to B) (kJ/mol)	ΔG (A to B) (kJ/mol)
C#CCNC(=O)OCF	C#CCN=C(O)OCF	81	85
COCC(C)OC(C)=O	C=C(O)OC(C)COC	104	110
CC(=O)N1CCCSC1	C=C(O)N1CCCSC1	102	103
COC(=O)CC=CCl	COC(O)=CC=CCl	78	80